Computed enthalpies of homolysis (isolated molecules, 298.15 K, from a machine-learned potential, ±0.03 eV):

C=C(C=O)COC=Cc1cccs1

| bond | radicals formed | enthalpy of homolysis (eV) |
| --- | --- | --- |
| C-C | C=[C]COC=Cc1cccs1 + formyl radical, [CH]=O | 4.265 |
| C-C | C=[C]C=O + [CH2]OC=Cc1cccs1 | 4.449 |
| C-O | [CH2]C(=C)C=O + [O]C=Cc1cccs1 | 1.774 |
| C-O | C=C(C=O)C[O] + [CH]=Cc1cccs1 | 4.395 |
| C-C | [CH]=COCC(=C)C=O + [c]1cccs1 | 5.363 |
| C-H | [CH]=C(C=O)COC=Cc1cccs1 + hydrogen atom, [H] | 4.893 |
| C-H | C=C([C]=O)COC=Cc1cccs1 + hydrogen atom, [H] | 3.974 |
| C-H | C=C([CH]OC=Cc1cccs1)C=O + hydrogen atom, [H] | 3.583 |
| C-H | C=C(C=O)CO[C]=Cc1cccs1 + hydrogen atom, [H] | 4.761 |
| C-H | C=C(C=O)COC=[C]c1cccs1 + hydrogen atom, [H] | 4.453 |
| C-H | C=C(C=O)COC=Cc1[c]ccs1 + hydrogen atom, [H] | 5.014 |
| C-H | C=C(C=O)COC=Cc1c[c]cs1 + hydrogen atom, [H] | 5.008 |
| C-H | C=C(C=O)COC=Cc1cc[c]s1 + hydrogen atom, [H] | 5.096 |

CCc1c(B(O)O)c(F)c2cnccc2c1CN

| bond | radicals formed | enthalpy of homolysis (eV) |
| --- | --- | --- |
| C-C | methyl radical, [CH3] + [CH2]c1c(B(O)O)c(F)c2cnccc2c1CN | 3.331 |
| C-C | ethyl radical, [CH2]C + NCc1[c]c(B(O)O)c(F)c2cnccc12 | 4.198 |
| C-B | CCc1[c]c(F)c2cnccc2c1CN + O[B]O | 5.138 |
| B-O | CCc1c([B]O)c(F)c2cnccc2c1CN + hydroxyl radical, [OH] | 6.435 |
| C-F | CCc1c(B(O)O)[c]c2cnccc2c1CN + fluorine atom, [F] | 5.417 |
| C-C | CCc1[c]c2ccncc2c(F)c1B(O)O + [CH2]N | 4.031 |
| C-N | [CH2]c1c(CC)c(B(O)O)c(F)c2cnccc12 + amino radical, [NH2] | 3.092 |
| C-H | [CH2]Cc1c(B(O)O)c(F)c2cnccc2c1CN + hydrogen atom, [H] | 4.401 |
| C-H | C[CH]c1c(B(O)O)c(F)c2cnccc2c1CN + hydrogen atom, [H] | 3.891 |
| O-H | CCc1c(B([O])O)c(F)c2cnccc2c1CN + hydrogen atom, [H] | 4.977 |
| C-H | CCc1c(B(O)O)c(F)c2[c]nccc2c1CN + hydrogen atom, [H] | 4.626 |
| C-H | CCc1c(B(O)O)c(F)c2cn[c]cc2c1CN + hydrogen atom, [H] | 4.716 |
| C-H | CCc1c(B(O)O)c(F)c2cnc[c]c2c1CN + hydrogen atom, [H] | 4.861 |
| C-H | CCc1c(B(O)O)c(F)c2cnccc2c1[CH]N + hydrogen atom, [H] | 3.551 |
| N-H | CCc1c(B(O)O)c(F)c2cnccc2c1C[NH] + hydrogen atom, [H] | 4.324 |